# Conformers, calculated (isolated molecules, atoms numbered as in the SMILES, hydrogens last, machine-learned potential, ±0.4 kJ/mol)

## C[Si](C)(C)[C@H]1C[C@H](C[C@H](N)S(C)(=O)=O)S[C@@H]1F

{"conformer": "1", "shape": "C1-Si2-C5-C6 74°; C6-C7-C8-C9 61°; C7-C8-C9-N10 -176°; C8-C9-N10-H34 -51°; C8-C9-S11-C12 48°", "delta_e_kj_per_mol": 0.0}
{"conformer": "2", "shape": "C1-Si2-C5-C6 -68°; C6-C7-C8-C9 56°; C7-C8-C9-N10 -178°; C8-C9-N10-H34 -47°; C8-C9-S11-C12 175°", "delta_e_kj_per_mol": 1.3}
{"conformer": "3", "shape": "C1-Si2-C5-C6 59°; C6-C7-C8-C9 -175°; C7-C8-C9-N10 -59°; C8-C9-N10-H34 -72°; C8-C9-S11-C12 -169°", "delta_e_kj_per_mol": 2.3}
{"conformer": "4", "shape": "C1-Si2-C5-C6 78°; C6-C7-C8-C9 79°; C7-C8-C9-N10 -63°; C8-C9-N10-H34 -59°; C8-C9-S11-C12 -63°", "delta_e_kj_per_mol": 4.5}
{"conformer": "5", "shape": "C1-Si2-C5-C6 75°; C6-C7-C8-C9 71°; C7-C8-C9-N10 -74°; C8-C9-N10-H34 -65°; C8-C9-S11-C12 -175°", "delta_e_kj_per_mol": 9.9}

## C[Si](C)(C)[C@H]1C[C@@H](C[C@H](N)S(C)(=O)=O)S[C@H]1F

{"conformer": "1", "shape": "C1-Si2-C5-C6 -165°; C6-C7-C8-C9 52°; C7-C8-C9-N10 -95°; C8-C9-N10-H34 -60°; C8-C9-S11-C12 -70°", "delta_e_kj_per_mol": 0.0}
{"conformer": "2", "shape": "C1-Si2-C5-C6 -165°; C6-C7-C8-C9 -166°; C7-C8-C9-N10 -62°; C8-C9-N10-H34 -51°; C8-C9-S11-C12 58°", "delta_e_kj_per_mol": 4.1}
{"conformer": "3", "shape": "C1-Si2-C5-C6 -165°; C6-C7-C8-C9 179°; C7-C8-C9-N10 -166°; C8-C9-N10-H34 56°; C8-C9-S11-C12 60°", "delta_e_kj_per_mol": 6.1}
{"conformer": "4", "shape": "C1-Si2-C5-C6 -165°; C6-C7-C8-C9 -63°; C7-C8-C9-N10 -59°; C8-C9-N10-H34 173°; C8-C9-S11-C12 -173°", "delta_e_kj_per_mol": 6.3}
{"conformer": "5", "shape": "C1-Si2-C5-C6 -42°; C6-C7-C8-C9 175°; C7-C8-C9-N10 -168°; C8-C9-N10-H34 -67°; C8-C9-S11-C12 -180°", "delta_e_kj_per_mol": 6.3}

## C[Si](C)(C)[C@H]1C[C@H](CCCO)[C@H](F)C[C@H]1Cl

{"conformer": "1", "shape": "C1-Si2-C5-C6 146°; C6-C7-C8-C9 71°; C7-C8-C9-C10 67°; C8-C9-C10-O11 57°; C9-C10-O11-H36 64°; Si2 on C5 axial; C8 on C7 equatorial; F13 on C12 axial; Cl16 on C15 equatorial", "delta_e_kj_per_mol": 0.0}
{"conformer": "2", "shape": "C1-Si2-C5-C6 -169°; C6-C7-C8-C9 57°; C7-C8-C9-C10 56°; C8-C9-C10-O11 56°; C9-C10-O11-H36 179°", "delta_e_kj_per_mol": 11.1}
{"conformer": "3", "shape": "C1-Si2-C5-C6 66°; C6-C7-C8-C9 60°; C7-C8-C9-C10 178°; C8-C9-C10-O11 -63°; C9-C10-O11-H36 178°", "delta_e_kj_per_mol": 12.5}
{"conformer": "4", "shape": "C1-Si2-C5-C6 75°; C6-C7-C8-C9 57°; C7-C8-C9-C10 57°; C8-C9-C10-O11 55°; C9-C10-O11-H36 63°", "delta_e_kj_per_mol": 12.5}
{"conformer": "5", "shape": "C1-Si2-C5-C6 -172°; C6-C7-C8-C9 59°; C7-C8-C9-C10 174°; C8-C9-C10-O11 -62°; C9-C10-O11-H36 -67°", "delta_e_kj_per_mol": 13.3}

## C[Si](C)(C)[C@H]1C[C@H](CCCO)[C@@H](F)C[C@@H]1Cl

{"conformer": "1", "shape": "C1-Si2-C5-C6 -84°; C6-C7-C8-C9 64°; C7-C8-C9-C10 178°; C8-C9-C10-O11 63°; C9-C10-O11-H36 180°; Si2 on C5 equatorial; C8 on C7 axial; F13 on C12 axial; Cl16 on C15 equatorial", "delta_e_kj_per_mol": 0.0}
{"conformer": "2", "shape": "C1-Si2-C5-C6 154°; C6-C7-C8-C9 174°; C7-C8-C9-C10 -169°; C8-C9-C10-O11 63°; C9-C10-O11-H36 180°; Si2 on C5 equatorial; C8 on C7 axial; F13 on C12 axial; Cl16 on C15 equatorial", "delta_e_kj_per_mol": 2.5}
{"conformer": "3", "shape": "C1-Si2-C5-C6 159°; C6-C7-C8-C9 67°; C7-C8-C9-C10 175°; C8-C9-C10-O11 178°; C9-C10-O11-H36 62°; Si2 on C5 axial; C8 on C7 equatorial; F13 on C12 equatorial; Cl16 on C15 axial", "delta_e_kj_per_mol": 3.2}
{"conformer": "4", "shape": "C1-Si2-C5-C6 -82°; C6-C7-C8-C9 66°; C7-C8-C9-C10 174°; C8-C9-C10-O11 -64°; C9-C10-O11-H36 177°; Si2 on C5 axial; C8 on C7 equatorial; F13 on C12 equatorial; Cl16 on C15 axial", "delta_e_kj_per_mol": 3.2}
{"conformer": "5", "shape": "C1-Si2-C5-C6 -85°; C6-C7-C8-C9 175°; C7-C8-C9-C10 -170°; C8-C9-C10-O11 -64°; C9-C10-O11-H36 70°; Si2 on C5 equatorial; C8 on C7 axial; F13 on C12 axial; Cl16 on C15 equatorial", "delta_e_kj_per_mol": 4.5}

## C[Si](C)(C)[C@H]1C[C@H](CCO)[C@H]2CCNC[C@@H]2C1

{"conformer": "1", "shape": "C1-Si2-C5-C6 -64°; C6-C7-C8-C9 58°; C7-C8-C9-O10 169°; C8-C9-O10-H35 176°; Si2 on C5 axial; C8 on C7 equatorial; C12 on C11 equatorial; C15 on C16 equatorial; C7 on C11 equatorial; C17 on C16 equatorial", "delta_e_kj_per_mol": 0.0}
{"conformer": "2", "shape": "C1-Si2-C5-C6 58°; C6-C7-C8-C9 59°; C7-C8-C9-O10 -83°; C8-C9-O10-H35 -177°; Si2 on C5 axial; C8 on C7 equatorial; C12 on C11 equatorial; C15 on C16 equatorial; C7 on C11 equatorial; C17 on C16 equatorial", "delta_e_kj_per_mol": 3.8}
{"conformer": "3", "shape": "C1-Si2-C5-C6 -53°; C6-C7-C8-C9 -56°; C7-C8-C9-O10 179°; C8-C9-O10-H35 58°", "delta_e_kj_per_mol": 14.8}
{"conformer": "4", "shape": "C1-Si2-C5-C6 63°; C6-C7-C8-C9 -61°; C7-C8-C9-O10 72°; C8-C9-O10-H35 65°", "delta_e_kj_per_mol": 15.8}
{"conformer": "5", "shape": "C1-Si2-C5-C6 -173°; C6-C7-C8-C9 179°; C7-C8-C9-O10 83°; C8-C9-O10-H35 -67°", "delta_e_kj_per_mol": 18.5}

## C[Si](C)(C)[C@H]1C[C@H](CCO)[C@@H]2CCNC[C@@H]2C1

{"conformer": "1", "shape": "C1-Si2-C5-C6 -79°; C6-C7-C8-C9 66°; C7-C8-C9-O10 56°; C8-C9-O10-H35 175°; Si2 on C5 axial; C8 on C7 equatorial; C12 on C11 axial; C15 on C16 equatorial; C7 on C11 equatorial; C17 on C16 axial", "delta_e_kj_per_mol": 0.0}
{"conformer": "2", "shape": "C1-Si2-C5-C6 179°; C6-C7-C8-C9 66°; C7-C8-C9-O10 61°; C8-C9-O10-H35 -67°; Si2 on C5 axial; C8 on C7 equatorial; C12 on C11 axial; C15 on C16 equatorial; C7 on C11 equatorial; C17 on C16 axial", "delta_e_kj_per_mol": 4.1}
{"conformer": "3", "shape": "C1-Si2-C5-C6 -177°; C6-C7-C8-C9 177°; C7-C8-C9-O10 -173°; C8-C9-O10-H35 -61°; Si2 on C5 axial; C8 on C7 equatorial; C12 on C11 axial; C15 on C16 equatorial; C7 on C11 equatorial; C17 on C16 axial", "delta_e_kj_per_mol": 4.2}
{"conformer": "4", "shape": "C1-Si2-C5-C6 -175°; C6-C7-C8-C9 73°; C7-C8-C9-O10 176°; C8-C9-O10-H35 61°; Si2 on C5 axial; C8 on C7 equatorial; C12 on C11 axial; C15 on C16 equatorial; C7 on C11 equatorial; C17 on C16 axial", "delta_e_kj_per_mol": 4.6}
{"conformer": "5", "shape": "C1-Si2-C5-C6 -81°; C6-C7-C8-C9 87°; C7-C8-C9-O10 -61°; C8-C9-O10-H35 -64°; Si2 on C5 axial; C8 on C7 equatorial; C12 on C11 axial; C15 on C16 equatorial; C7 on C11 equatorial; C17 on C16 axial", "delta_e_kj_per_mol": 5.2}